Calculated conformers (isolated molecules, atoms numbered as in the SMILES, hydrogens last, ±0.1 kcal/mol)

CS(=O)(=O)CCc1ccccc1Cc1cnsc1

| conformer | shape | energy above the lowest (kcal/mol) |
| --- | --- | --- |
| 1 | C1-S2-C5-C6 -70°; S2-C5-C6-C7 -172°; C5-C6-C7-C8 75°; C11-C12-C13-C14 -111°; C12-C13-C14-C15 -139° | 0.00 |
| 2 | C1-S2-C5-C6 79°; S2-C5-C6-C7 -70°; C5-C6-C7-C8 -62°; C11-C12-C13-C14 -109°; C12-C13-C14-C15 -155° | 0.11 |
| 3 | C1-S2-C5-C6 61°; S2-C5-C6-C7 158°; C5-C6-C7-C8 95°; C11-C12-C13-C14 104°; C12-C13-C14-C15 -52° | 0.15 |
| 4 | C1-S2-C5-C6 -178°; S2-C5-C6-C7 -156°; C5-C6-C7-C8 -95°; C11-C12-C13-C14 -102°; C12-C13-C14-C15 -138° | 1.08 |
| 5 | C1-S2-C5-C6 66°; S2-C5-C6-C7 -180°; C5-C6-C7-C8 -94°; C11-C12-C13-C14 -108°; C12-C13-C14-C15 -157° | 1.50 |

C#Cc1nc2ccc(C(C)C)cc2[nH]1

| conformer | shape | energy above the lowest (kcal/mol) |
| --- | --- | --- |
| 1 | C7-C8-C9-C10 62° | 0.00 |
| 2 | C7-C8-C9-C10 -118° | 0.23 |

CS/C(=C/C(C)(C)C)C1CC1

| conformer | shape | energy above the lowest (kcal/mol) |
| --- | --- | --- |
| 1 | C1-S2-C3-C4 126°; C3-C4-C5-C6 -88°; S2-C3-C9-C10 -23° | 0.00 |
| 2 | C1-S2-C3-C4 120°; C3-C4-C5-C6 -106°; S2-C3-C9-C10 -11° | 0.21 |
| 3 | C1-S2-C3-C4 138°; C3-C4-C5-C6 -27°; S2-C3-C9-C10 147° | 2.67 |
| 4 | C1-S2-C3-C4 -94°; C3-C4-C5-C6 156°; S2-C3-C9-C10 -20° | 2.70 |

CS/C(=C\C(C)(C)C)C1CC1

| conformer | shape | energy above the lowest (kcal/mol) |
| --- | --- | --- |
| 1 | C1-S2-C3-C4 -147°; C3-C4-C5-C6 180°; S2-C3-C9-C10 -163° | 0.00 |
| 2 | C1-S2-C3-C4 154°; C3-C4-C5-C6 59°; S2-C3-C9-C10 -140° | 0.16 |
| 3 | C1-S2-C3-C4 -154°; C3-C4-C5-C6 1°; S2-C3-C9-C10 -162° | 1.72 |

CSC/C=C/c1cccc(C(C)(C)C)c1

| conformer | shape | energy above the lowest (kcal/mol) |
| --- | --- | --- |
| 1 | C1-S2-C3-C4 -67°; S2-C3-C4-C5 112°; C4-C5-C6-C7 -167°; C9-C10-C11-C12 -179° | 0.00 |
| 2 | C1-S2-C3-C4 66°; S2-C3-C4-C5 -111°; C4-C5-C6-C7 -8°; C9-C10-C11-C12 179° | 0.11 |
| 3 | C1-S2-C3-C4 -67°; S2-C3-C4-C5 111°; C4-C5-C6-C7 17°; C9-C10-C11-C12 -60° | 0.14 |
| 4 | C1-S2-C3-C4 66°; S2-C3-C4-C5 -113°; C4-C5-C6-C7 -168°; C9-C10-C11-C12 3° | 0.17 |
| 5 | C1-S2-C3-C4 171°; S2-C3-C4-C5 112°; C4-C5-C6-C7 -169°; C9-C10-C11-C12 0° | 1.86 |